**Reaction enthalpies from bond strengths (calculated, gas phase, 298.15 K, bond dissociation enthalpies in kJ/mol, ±2 kJ/mol)**

O=C(O)c1cnsn1 + C → Cc1cnsn1 + O=CO: ΔH 17.9 kJ/mol
  broken: C-C in O=C(O)c1cnsn1 434.9, C-H in C 438.0
  formed: C-C in Cc1cnsn1 443.4, C-H in O=CO 411.6

C#Cc1ccccc1Cl + Br → C#Cc1ccc(Br)cc1Cl + [H][H]: ΔH 60.9 kJ/mol
  broken: C-H in C#Cc1ccccc1Cl 473.4, Br-H in Br 364.7
  formed: C-Br in C#Cc1ccc(Br)cc1Cl 341.8, H-H in [H][H] 435.4